## Vibrations, calculated (isolated molecules, harmonic)

### O=C1OC[C@@H](c2ccco2)[C@H]1[N+](=O)[O-], C8H7NO5

Harmonic vibrations (cm^-1): 34, 56, 66, 88, 148, 175, 212, 248, 328, 335, 427, 506, 568, 607, 608, 676, 694, 745, 758, 803, 809, 834, 887, 899, 912, 933, 955, 996, 1033, 1060, 1078, 1098, 1122, 1170, 1196, 1222, 1239, 1266, 1274, 1303, 1335, 1364, 1396, 1412, 1446, 1521, 1546, 1621, 1640, 1862, 3074, 3096, 3161, 3177, 3262, 3273, 3297
Zero-point energy: 95.6 kcal/mol
Entropy at 298.15 K (vibrations below 60 cm^-1 counted as 60): 449.0 J/(mol K)
Rotational constants (GHz): 1.403, 0.533, 0.470

### O=C1OC[C@@H](c2ccco2)[C@@H]1c1ccco1, C12H10O4

Harmonic vibrations (cm^-1): 37, 40, 42, 74, 106, 122, 177, 228, 284, 294, 353, 417, 473, 553, 607, 608, 610, 686, 693, 702, 748, 750, 798, 819, 821, 826, 879, 881, 896, 899, 908, 934, 955, 969, 1030, 1031, 1073, 1081, 1098, 1100, 1120, 1162, 1182, 1185, 1200, 1234, 1235, 1261, 1283, 1286, 1309, 1346, 1361, 1406, 1424, 1426, 1531, 1552, 1555, 1652, 1654, 1857, 3061, 3067, 3087, 3145, 3259, 3260, 3270, 3270, 3293, 3294
Zero-point energy: 125.6 kcal/mol
Entropy at 298.15 K (vibrations below 60 cm^-1 counted as 60): 478.5 J/(mol K)
Rotational constants (GHz): 0.736, 0.457, 0.325

### O=C1OC[C@@H](c2cccs2)[C@@H]1CCl, C9H9ClO2S

Harmonic vibrations (cm^-1): 22, 41, 83, 96, 125, 175, 215, 228, 309, 324, 421, 492, 551, 571, 602, 623, 648, 707, 712, 719, 747, 776, 833, 848, 876, 911, 920, 990, 1049, 1060, 1070, 1089, 1101, 1140, 1164, 1198, 1225, 1235, 1250, 1285, 1313, 1328, 1349, 1373, 1392, 1427, 1476, 1488, 1529, 1584, 1856, 3015, 3051, 3072, 3098, 3143, 3163, 3209, 3227, 3257
Zero-point energy: 104.0 kcal/mol
Entropy at 298.15 K (vibrations below 60 cm^-1 counted as 60): 456.7 J/(mol K)
Rotational constants (GHz): 1.041, 0.426, 0.347